# Geometry and vibrations, computed (isolated molecules, Å, at the energy minimum)

## CCc1cc2ccc(C(=O)O)cc2o1, C11H10O3

24
CCc1cc2ccc(C(=O)O)cc2o1 C11H10O3
C 3.82 -0.50 0.95
H -4.03 -2.87 -2.05
C -0.29 -0.23 0.08
C 0.87 1.60 0.74
H -1.19 -2.11 -0.44
C -2.41 1.02 -1.11
C -2.33 -0.38 -1.07
C -3.43 -1.14 -1.70
H -3.26 1.47 -1.59
C 2.80 0.23 1.82
C 1.52 0.47 1.11
H 1.20 2.60 0.93
H 4.74 -0.67 1.50
C -1.42 1.81 -0.55
H 3.19 1.20 2.13
C -1.26 -1.04 -0.47
H 2.60 -0.35 2.72
H -1.48 2.88 -0.59
H 4.06 0.09 0.06
O -4.38 -0.65 -2.26
C -0.33 1.17 0.06
H 3.43 -1.46 0.62
O 0.84 -0.66 0.72
O -3.27 -2.48 -1.61

Frequencies (harmonic, cm-1): 49, 61, 76, 127, 153, 206, 236, 275, 298, 333, 388, 436, 448, 524, 539, 559, 621, 644, 660, 697, 756, 758, 777, 792, 815, 844, 857, 910, 938, 963, 985, 1000, 1079, 1088, 1098, 1136, 1163, 1184, 1217, 1273, 1282, 1307, 1345, 1365, 1387, 1400, 1416, 1466, 1484, 1506, 1515, 1523, 1623, 1647, 1666, 1794, 3047, 3050, 3100, 3128, 3136, 3197, 3217, 3232, 3259, 3784
Zero-point energy: 118.4 kcal/mol
Entropy at 298.15 K (vibrations below 60 cm^-1 counted as 60): 454.1 J/(mol K)
Rotational constants (GHz): 1.909, 0.349, 0.302

## CCc1cc2ccc(C(=O)OC)cc2o1, C12H12O3

27
CCc1cc2ccc(C(=O)OC)cc2o1 C12H12O3
H 3.28 1.49 -3.60
H 1.15 0.34 -4.26
H -2.40 -2.13 5.36
C 0.92 0.56 -0.05
H 1.96 0.90 1.82
C -2.70 -2.27 4.33
C 0.16 -0.24 2.07
C -0.96 -0.82 1.45
H 0.27 -0.34 3.14
H -2.70 -3.32 4.06
H -3.70 -1.87 4.16
C 1.13 1.26 -3.68
O -2.93 -2.13 1.74
C -0.20 -0.03 -0.63
C 1.10 0.45 1.34
C 0.93 0.91 -2.25
O -0.20 0.18 -1.98
C 1.64 1.17 -1.13
H 2.39 2.99 -3.36
H 2.52 2.29 -4.97
H -2.02 -1.18 -0.39
C -1.98 -1.57 2.23
C 2.41 2.06 -3.91
O -1.74 -1.56 3.55
H 2.57 1.72 -1.08
C -1.16 -0.73 0.07
H 0.26 1.83 -4.03

Frequencies (harmonic, cm-1): 39, 52, 90, 108, 127, 160, 177, 185, 246, 262, 286, 333, 338, 363, 436, 456, 533, 562, 596, 622, 671, 685, 756, 775, 792, 817, 819, 843, 852, 921, 930, 955, 976, 1016, 1024, 1093, 1113, 1116, 1148, 1167, 1186, 1203, 1221, 1251, 1268, 1289, 1320, 1328, 1391, 1399, 1422, 1465, 1479, 1490, 1496, 1508, 1509, 1517, 1526, 1623, 1644, 1668, 1773, 3041, 3048, 3064, 3074, 3124, 3133, 3146, 3178, 3196, 3224, 3225, 3264
Zero-point energy: 136.0 kcal/mol
Entropy at 298.15 K (vibrations below 60 cm^-1 counted as 60): 483.5 J/(mol K)
Rotational constants (GHz): 2.331, 0.257, 0.232

## CCc1cc2ccc(N(C)C)cc2o1, C12H15NO

29
CCc1cc2ccc(N(C)C)cc2o1 C12H15NO
H -2.07 1.94 1.56
C -0.28 0.74 1.75
H -1.80 2.14 3.57
H 2.04 -1.82 -3.45
O 1.02 -1.26 -1.04
C -0.82 0.06 -0.94
H 1.50 -0.24 3.58
C -0.73 -0.52 -2.25
C -0.71 2.25 3.60
H -2.54 1.35 -0.75
C 1.01 -2.16 -3.29
H 1.09 -3.17 -2.90
C 1.26 0.82 3.62
C -1.40 1.26 1.06
H -0.43 2.38 4.64
H 0.72 -2.79 -5.33
N -0.07 1.06 3.09
C 0.38 -1.30 -2.26
C 0.29 -0.44 -0.24
C 0.24 -2.15 -4.60
C 0.60 -0.12 1.07
H -0.78 -2.51 -4.45
H -0.44 3.15 3.05
H 2.04 1.37 3.07
H 1.28 1.12 4.66
H 1.47 -0.55 1.53
H -1.40 -0.38 -3.08
C -1.67 0.93 -0.26
H 0.18 -1.14 -5.01

Frequencies (harmonic, cm-1): 46, 51, 98, 130, 140, 183, 192, 236, 248, 255, 301, 327, 366, 392, 445, 455, 500, 555, 584, 614, 648, 678, 742, 750, 786, 806, 823, 836, 851, 921, 948, 949, 988, 1014, 1084, 1092, 1116, 1131, 1138, 1159, 1164, 1174, 1216, 1244, 1268, 1286, 1287, 1334, 1373, 1382, 1399, 1421, 1447, 1476, 1484, 1493, 1497, 1502, 1507, 1517, 1518, 1535, 1546, 1625, 1651, 1680, 2976, 2983, 3035, 3046, 3068, 3089, 3093, 3122, 3129, 3133, 3141, 3188, 3230, 3237, 3260
Zero-point energy: 154.9 kcal/mol
Entropy at 298.15 K (vibrations below 60 cm^-1 counted as 60): 474.1 J/(mol K)
Rotational constants (GHz): 2.211, 0.330, 0.290

## CCc1cc2ccc(O)cc2o1, C10H10O2

22
CCc1cc2ccc(O)cc2o1 C10H10O2
C 1.71 1.24 -0.47
C 0.11 3.02 -0.88
H 0.81 -2.93 1.81
C -0.63 -1.37 0.04
C -0.71 0.82 -0.42
O 0.68 -0.93 -0.03
O 2.49 3.40 -0.92
H 2.16 4.28 -1.11
H -1.98 2.53 -0.81
H -0.28 -3.40 -0.41
C 0.62 0.40 -0.31
H -0.36 -4.24 1.92
C -0.97 2.16 -0.71
H -1.85 -3.05 0.29
C -0.25 -3.18 1.73
C 1.43 2.56 -0.76
H -0.07 4.06 -1.11
H 2.73 0.89 -0.37
C -0.79 -2.81 0.36
H -0.77 -2.63 2.52
C -1.50 -0.37 -0.19
H -2.57 -0.46 -0.19

Frequencies (harmonic, cm-1): 59, 83, 162, 186, 237, 269, 308, 316, 376, 396, 441, 467, 484, 585, 634, 658, 693, 753, 778, 792, 798, 820, 846, 860, 940, 941, 973, 997, 1080, 1098, 1136, 1157, 1164, 1213, 1225, 1274, 1310, 1322, 1351, 1366, 1392, 1415, 1483, 1485, 1506, 1515, 1543, 1646, 1656, 1681, 3044, 3047, 3098, 3126, 3134, 3170, 3200, 3226, 3256, 3851
Zero-point energy: 111.5 kcal/mol
Entropy at 298.15 K (vibrations below 60 cm^-1 counted as 60): 415.4 J/(mol K)
Rotational constants (GHz): 2.653, 0.532, 0.458